## Proton affinity by substituent, computed (isolated molecules, 298.15 K, from a machine-learned potential, ±2 kJ/mol)

| substituent | molecule | product | proton affinity (kJ/mol) |
| --- | --- | --- | --- |
| H | COc1cccc(S(C)(=O)=O)c1 | C[OH+]c1cccc(S(C)(=O)=O)c1 | 756 |
| methylsulfonyl | CS(=O)(=O)COc1cccc(S(C)(=O)=O)c1 | CS(=O)(=O)C[OH+]c1cccc(S(C)(=O)=O)c1 | 758 |
| ethynyl | C#CCOc1cccc(S(C)(=O)=O)c1 | C#CC[OH+]c1cccc(S(C)(=O)=O)c1 | 759 |
| hydroxy | CS(=O)(=O)c1cccc(OCO)c1 | CS(=O)(=O)c1cccc([OH+]CO)c1 | 764 |
| ethyl | CCCOc1cccc(S(C)(=O)=O)c1 | CCC[OH+]c1cccc(S(C)(=O)=O)c1 | 778 |
| methylthio | CSCOc1cccc(S(C)(=O)=O)c1 | CSC[OH+]c1cccc(S(C)(=O)=O)c1 | 778 |
| cyclopropyl | CS(=O)(=O)c1cccc(OCC2CC2)c1 | CS(=O)(=O)c1cccc([OH+]CC2CC2)c1 | 792 |
| acetyl | CC(=O)COc1cccc(S(C)(=O)=O)c1 | CC(=O)C[OH+]c1cccc(S(C)(=O)=O)c1 | 806 |